## Electron affinities of radicals (calculated, isolated molecules, 298.15 K, ±3 kJ/mol)

{"radical": "[CH2]C(=O)c1ccc(-c2ccccc2)cn1", "anion": "[CH2-]C(=O)c1ccc(-c2ccccc2)cn1", "electron_affinity_kj_per_mol": 201.7}
{"radical": "O=C(O)[C](Cc1ccc(Cl)cc1)C(F)F", "anion": "O=C(O)[C-](Cc1ccc(Cl)cc1)C(F)F", "electron_affinity_kj_per_mol": 271.1}
{"radical": "CP(CF)c1nc(CCCc2cccc(Br)c2)ccc1[S]", "anion": "CP(CF)c1nc(CCCc2cccc(Br)c2)ccc1[S-]", "electron_affinity_kj_per_mol": 277.0}
{"radical": "[C]#CCC(CO)OP(=O)(O)O", "anion": "[C-]#CCC(CO)OP(=O)(O)O", "electron_affinity_kj_per_mol": 366.0}
{"radical": "[O]C(=O)C(Cc1ccc(Cl)cc1)C(F)F", "anion": "O=C([O-])C(Cc1ccc(Cl)cc1)C(F)F", "electron_affinity_kj_per_mol": 403.3}
{"radical": "C#CCC(CO)OP([O])(=O)O", "anion": "C#CCC(CO)OP(=O)([O-])O", "electron_affinity_kj_per_mol": 465.3}